Calculated positions (Å), relaxed molecules. Atoms in the order of the SMILES, hydrogens last

30
C13H16O
C 3.448 -0.341 2.792
C 3.337 -1.489 2.018
C 2.289 -1.620 1.113
C 1.338 -0.613 0.962
C 0.213 -0.768 -0.025
C -1.195 -0.739 0.584
C -2.137 -0.497 -0.608
C -1.251 0.078 -1.740
C -1.787 1.312 -2.411
C -3.210 1.617 -2.536
O -2.398 2.295 -1.569
C 0.113 0.330 -1.084
C 1.459 0.536 1.747
C 2.502 0.671 2.654
H 4.261 -0.234 3.496
H 4.065 -2.282 2.117
H 2.209 -2.516 0.511
H 0.345 -1.724 -0.542
H -1.258 0.096 1.284
H -1.428 -1.647 1.138
H -2.926 0.200 -0.335
H -2.611 -1.423 -0.931
H -1.124 -0.678 -2.519
H -1.125 1.746 -3.156
H -3.555 2.237 -3.352
H -3.937 0.933 -2.117
H 0.107 1.308 -0.595
H 0.937 0.315 -1.796
H 0.734 1.334 1.651
H 2.581 1.568 3.252

SMILES: c1ccc([C@H]2CC[C@@H]([C@H]3CO3)C2)cc1

21
C6H11O2PS
C 1.203 -2.615 1.416
P 0.954 -0.938 2.126
C -0.744 -1.112 2.792
C 0.647 -0.038 0.593
C -0.419 0.726 0.318
C -0.569 1.507 -0.921
O -1.552 2.161 -1.185
O 0.499 1.422 -1.742
C 0.366 2.143 -2.964
S -0.655 1.318 -4.194
H 0.359 -2.928 0.803
H 1.342 -3.326 2.230
H 2.108 -2.618 0.810
H -0.713 -1.808 3.630
H -1.097 -0.154 3.172
H -1.442 -1.484 2.042
H 1.449 -0.073 -0.137
H -1.259 0.819 0.992
H -0.026 3.136 -2.765
H 1.368 2.200 -3.376
H -1.822 1.663 -3.639

SMILES: CP(C)/C=C/C(=O)OCS

26
C12H13Cl
C 3.762 -2.092 0.847
C 3.029 -0.939 0.219
C 2.900 -0.862 -1.269
C 1.684 -1.180 -0.422
C 0.626 -0.170 -0.288
C -0.678 -0.458 -0.183
C -1.772 0.505 -0.032
C -3.054 0.030 0.260
C -4.129 0.892 0.432
C -3.925 2.257 0.305
Cl -5.254 3.348 0.516
C -2.665 2.763 0.005
C -1.603 1.889 -0.165
H 4.834 -1.901 0.884
H 3.606 -3.003 0.269
H 3.415 -2.275 1.864
H 3.124 0.008 0.734
H 2.929 0.107 -1.743
H 3.320 -1.670 -1.851
H 1.346 -2.208 -0.439
H 0.959 0.863 -0.264
H -0.975 -1.501 -0.192
H -3.211 -1.036 0.361
H -5.115 0.512 0.660
H -2.526 3.828 -0.099
H -0.631 2.294 -0.411

SMILES: C[C@H]1C[C@@H]1/C=C/c1ccc(Cl)cc1

25
C10H11ClF2O
C 1.927 -0.557 4.096
O 1.566 0.560 3.306
C 1.119 0.304 2.050
C 0.984 -0.967 1.506
C 0.511 -1.105 0.201
C 0.171 0.000 -0.564
C -0.367 -0.188 -1.949
Cl 0.762 0.543 -3.164
C -1.750 0.414 -2.138
C -2.355 0.092 -3.478
F -2.504 -1.258 -3.597
F -3.597 0.637 -3.556
C 0.318 1.273 -0.004
C 0.787 1.428 1.285
H 2.256 -0.155 5.048
H 1.074 -1.218 4.256
H 2.741 -1.118 3.635
H 1.241 -1.849 2.072
H 0.413 -2.097 -0.220
H -0.389 -1.247 -2.192
H -1.711 1.497 -2.026
H -2.413 0.013 -1.371
H -1.774 0.438 -4.328
H 0.083 2.151 -0.591
H 0.908 2.406 1.725

SMILES: COc1ccc([C@H](Cl)CC(F)F)cc1

17
C6H8O3
C -0.292 -1.372 2.844
C -1.001 -0.694 1.718
O -2.174 -0.471 1.639
O -0.100 -0.343 0.741
C -0.600 0.293 -0.361
C 0.203 0.652 -1.369
C 1.676 0.424 -1.436
C -0.456 1.330 -2.490
O 0.133 1.722 -3.475
H 0.206 -2.266 2.474
H -1.008 -1.632 3.614
H 0.473 -0.710 3.245
H -1.666 0.474 -0.350
H 2.197 1.376 -1.532
H 1.922 -0.160 -2.321
H 2.035 -0.094 -0.551
H -1.548 1.471 -2.390

SMILES: CC(=O)O/C=C(\C)C=O

16
C4H7BO4
O 1.836 -0.911 -1.043
C 0.760 -1.457 -1.117
C -0.359 -1.231 -0.116
O -1.265 -2.319 -0.143
C -1.121 0.003 -0.518
C -0.807 1.256 -0.165
B 0.363 1.721 0.774
O 0.111 2.820 1.542
O 1.575 1.120 0.881
H 0.524 -2.155 -1.938
H 0.091 -1.096 0.870
H -0.885 -3.053 0.342
H -1.979 -0.209 -1.144
H -1.475 2.031 -0.527
H 0.874 3.054 2.073
H 1.757 0.428 0.229

SMILES: O=C[C@H](O)/C=C\B(O)O

15
C3H9NOSi
C -0.774 -0.993 2.117
O -0.636 -0.874 0.702
C -0.505 0.382 0.238
N -0.503 1.374 1.033
C -0.329 0.379 -1.249
Si 1.440 -0.027 -1.747
H -0.871 -2.056 2.310
H 0.100 -0.586 2.620
H -1.655 -0.454 2.458
H -0.393 2.236 0.511
H -0.595 1.356 -1.651
H -0.992 -0.366 -1.690
H 1.548 0.019 -3.218
H 1.814 -1.369 -1.270
H 2.351 0.976 -1.163

SMILES: COC(=N)C[SiH3]

17
C4H8N2O3
C 1.015 2.328 1.290
C 0.779 1.370 0.164
O 1.624 0.920 -0.565
O -0.535 1.063 0.067
C -0.904 0.155 -0.981
N -0.910 -1.200 -0.544
C 0.288 -2.001 -0.376
N -2.089 -1.644 -0.094
O -2.048 -2.761 0.392
H 2.070 2.568 1.345
H 0.679 1.877 2.222
H 0.428 3.231 1.132
H -1.922 0.419 -1.243
H -0.220 0.278 -1.814
H 1.109 -1.479 -0.854
H 0.503 -2.144 0.682
H 0.133 -2.979 -0.823

SMILES: CC(=O)OCN(C)N=O